A relaxed molecule, calculated positions (pm). Atoms in the order of the SMILES, hydrogens last

C=C(C)c1ccc(CN)o1:

atom x y z
C1 -13.6 236.1 -127.1
C2 -99.5 160.9 -56.8
C3 -245.0 195.3 -43.9
C4 -57.1 40.2 11.8
C5 -125.1 -49.5 88.7
C6 -30.4 -148.8 128.8
C7 88.5 -112.9 74.0
C8 224.2 -174.0 73.0
N9 269.8 -222.7 -57.1
O10 73.8 2.3 2.4
H11 90.7 209.7 -134.9
H12 -47.7 325.4 -177.5
H13 -307.5 114.7 -82.8
H14 -267.6 286.2 -99.1
H15 -272.3 210.5 60.4
H16 -229.7 -44.8 113.5
H17 -47.9 -235.4 190.2
H18 297.1 -101.3 109.0
H19 224.2 -257.0 143.5
H20 202.9 -289.2 -93.7
H21 271.9 -145.8 -122.8